## Conformers, computed (gas phase, atoms numbered as in the SMILES, hydrogens last, ±0.4 kJ/mol)

### NC[C@]12Cc3ncnnc3[C@H](CCc3cccs3)SC[C@@H]1SCS2

{"conformer": "1", "shape": "H25-N1-C2-C3 69°; N1-C2-C3-C4 -55°; C10-C11-C12-C13 57°; C11-C12-C13-C14 46°; C12-C13-C14-C15 -116°", "relative_energy_kj_per_mol": 0.0}
{"conformer": "2", "shape": "H25-N1-C2-C3 -91°; N1-C2-C3-C4 66°; C10-C11-C12-C13 56°; C11-C12-C13-C14 46°; C12-C13-C14-C15 -116°", "relative_energy_kj_per_mol": 12.8}
{"conformer": "3", "shape": "H25-N1-C2-C3 -155°; N1-C2-C3-C4 -50°; C10-C11-C12-C13 88°; C11-C12-C13-C14 -52°; C12-C13-C14-C15 105°", "relative_energy_kj_per_mol": 13.0}
{"conformer": "4", "shape": "H25-N1-C2-C3 -78°; N1-C2-C3-C4 -60°; C10-C11-C12-C13 87°; C11-C12-C13-C14 -51°; C12-C13-C14-C15 105°", "relative_energy_kj_per_mol": 16.1}
{"conformer": "5", "shape": "H25-N1-C2-C3 69°; N1-C2-C3-C4 -55°; C10-C11-C12-C13 175°; C11-C12-C13-C14 -176°; C12-C13-C14-C15 1°", "relative_energy_kj_per_mol": 19.4}

### NC[C@]12Cc3ncnnc3[C@@H](CCc3cccs3)SC[C@H]1SCS2

{"conformer": "1", "shape": "H25-N1-C2-C3 -145°; N1-C2-C3-C4 75°; C10-C11-C12-C13 -169°; C11-C12-C13-C14 49°; C12-C13-C14-C15 -118°", "relative_energy_kj_per_mol": 0.0}
{"conformer": "2", "shape": "H25-N1-C2-C3 -51°; N1-C2-C3-C4 -54°; C10-C11-C12-C13 -43°; C11-C12-C13-C14 -174°; C12-C13-C14-C15 111°", "relative_energy_kj_per_mol": 1.1}
{"conformer": "3", "shape": "H25-N1-C2-C3 69°; N1-C2-C3-C4 -54°; C10-C11-C12-C13 -161°; C11-C12-C13-C14 59°; C12-C13-C14-C15 70°", "relative_energy_kj_per_mol": 1.5}
{"conformer": "4", "shape": "H25-N1-C2-C3 -148°; N1-C2-C3-C4 -48°; C10-C11-C12-C13 -33°; C11-C12-C13-C14 -51°; C12-C13-C14-C15 -43°", "relative_energy_kj_per_mol": 5.8}
{"conformer": "5", "shape": "H25-N1-C2-C3 84°; N1-C2-C3-C4 -61°; C10-C11-C12-C13 -170°; C11-C12-C13-C14 49°; C12-C13-C14-C15 -109°", "relative_energy_kj_per_mol": 8.7}

### CO[C@H]1CC[C@H]1P(C)C

{"conformer": "1", "shape": "C1-O2-C3-C4 70°; C5-C6-P7-C8 -81°", "relative_energy_kj_per_mol": 0.0}
{"conformer": "2", "shape": "C1-O2-C3-C4 174°; C5-C6-P7-C8 38°", "relative_energy_kj_per_mol": 1.8}
{"conformer": "3", "shape": "C1-O2-C3-C4 73°; C5-C6-P7-C8 39°", "relative_energy_kj_per_mol": 7.0}
{"conformer": "4", "shape": "C1-O2-C3-C4 73°; C5-C6-P7-C8 167°", "relative_energy_kj_per_mol": 7.6}
{"conformer": "5", "shape": "C1-O2-C3-C4 82°; C5-C6-P7-C8 -66°", "relative_energy_kj_per_mol": 9.1}

### CO[C@H]1CC[C@@H]1P(C)C

{"conformer": "1", "shape": "C1-O2-C3-C4 73°; C5-C6-P7-C8 -179°", "relative_energy_kj_per_mol": 0.0}
{"conformer": "2", "shape": "C1-O2-C3-C4 72°; C5-C6-P7-C8 -66°", "relative_energy_kj_per_mol": 2.3}
{"conformer": "3", "shape": "C1-O2-C3-C4 -177°; C5-C6-P7-C8 164°", "relative_energy_kj_per_mol": 3.8}
{"conformer": "4", "shape": "C1-O2-C3-C4 75°; C5-C6-P7-C8 -45°", "relative_energy_kj_per_mol": 5.2}
{"conformer": "5", "shape": "C1-O2-C3-C4 -177°; C5-C6-P7-C8 60°", "relative_energy_kj_per_mol": 8.1}

### N#Cc1ccc(CNc2ccc3c(CCO)[nH]c(NO)c3c2)cc1

{"conformer": "1", "shape": "C5-C6-C7-N8 -162°; C6-C7-N8-C9 80°; C7-N8-C9-C10 166°; C12-C13-C14-C15 -89°; C13-C14-C15-O16 -58°", "relative_energy_kj_per_mol": 0.0}
{"conformer": "2", "shape": "C5-C6-C7-N8 -60°; C6-C7-N8-C9 -175°; C7-N8-C9-C10 168°; C12-C13-C14-C15 -130°; C13-C14-C15-O16 -66°; hydrogen bond N17-H···O16 2.20 Å", "relative_energy_kj_per_mol": 2.2}
{"conformer": "3", "shape": "C5-C6-C7-N8 163°; C6-C7-N8-C9 -62°; C7-N8-C9-C10 170°; C12-C13-C14-C15 -142°; C13-C14-C15-O16 -64°; hydrogen bond N17-H···O16 2.16 Å", "relative_energy_kj_per_mol": 2.4}
{"conformer": "4", "shape": "C5-C6-C7-N8 -96°; C6-C7-N8-C9 -66°; C7-N8-C9-C10 -65°; C12-C13-C14-C15 -84°; C13-C14-C15-O16 62°", "relative_energy_kj_per_mol": 9.0}
{"conformer": "5", "shape": "C5-C6-C7-N8 16°; C6-C7-N8-C9 88°; C7-N8-C9-C10 -28°; C12-C13-C14-C15 -86°; C13-C14-C15-O16 -59°", "relative_energy_kj_per_mol": 10.1}

### CO[C@](O)(CB(O)O)c1ccc(C#N)cc1

{"conformer": "1", "shape": "C1-O2-C3-O4 -64°; O2-C3-O4-H20 -52°; O2-C3-C5-B6 175°; C3-C5-B6-O7 150°; C5-B6-O7-H23 178°; hydrogen bond O8-H···O4 2.01 Å", "relative_energy_kj_per_mol": 0.0}
{"conformer": "2", "shape": "C1-O2-C3-O4 -51°; O2-C3-O4-H20 83°; O2-C3-C5-B6 -52°; C3-C5-B6-O7 38°; C5-B6-O7-H23 -2°; hydrogen bond O7-H···O2 1.93 Å", "relative_energy_kj_per_mol": 4.8}
{"conformer": "3", "shape": "C1-O2-C3-O4 173°; O2-C3-O4-H20 58°; O2-C3-C5-B6 51°; C3-C5-B6-O7 -142°; C5-B6-O7-H23 -178°; hydrogen bond O8-H···O4 2.00 Å", "relative_energy_kj_per_mol": 10.3}
{"conformer": "4", "shape": "C1-O2-C3-O4 -54°; O2-C3-O4-H20 77°; O2-C3-C5-B6 60°; C3-C5-B6-O7 -147°; C5-B6-O7-H23 4°; hydrogen bond O8-H···O4 1.98 Å", "relative_energy_kj_per_mol": 15.8}